Conformers, computed (gas phase, atoms numbered as in the SMILES, hydrogens last, ±0.004 eV)

CC[C@H]1C[C@H](Br)CC[C@H]1C(C)(C)C

conformer: shape | ΔE (eV)
1: C1-C2-C3-C4 51°; C8-C9-C10-C11 168°; C2 on C3 axial; Br6 on C5 equatorial; C10 on C9 equatorial | 0.000
2: C1-C2-C3-C4 117°; C8-C9-C10-C11 -62°; C2 on C3 axial; Br6 on C5 equatorial; C10 on C9 equatorial | 0.088
3: C1-C2-C3-C4 -64°; C8-C9-C10-C11 -68°; C2 on C3 axial; Br6 on C5 equatorial; C10 on C9 equatorial | 0.161
4: C1-C2-C3-C4 57°; C8-C9-C10-C11 -69° | 0.304

CC[C@H]1C[C@@H](Br)CC[C@H]1C(C)(C)C

1: C1-C2-C3-C4 53°; C8-C9-C10-C11 -74°; C2 on C3 axial; Br6 on C5 axial; C10 on C9 equatorial | 0.000
2: C1-C2-C3-C4 65°; C8-C9-C10-C11 88°; C2 on C3 equatorial; Br6 on C5 equatorial; C10 on C9 axial | 0.114
3: C1-C2-C3-C4 163°; C8-C9-C10-C11 -34°; C2 on C3 equatorial; Br6 on C5 equatorial; C10 on C9 axial | 0.117
4: C1-C2-C3-C4 57°; C8-C9-C10-C11 48° | 0.185
5: C1-C2-C3-C4 173°; C8-C9-C10-C11 40°; C2 on C3 equatorial; Br6 on C5 equatorial; C10 on C9 axial | 0.196

CC[C@H]1C[C@H](C(=O)O)CC[C@H]1Cl

1: C1-C2-C3-C4 58°; C4-C5-C6-O7 -15°; C5-C6-O8-H22 178°; C2 on C3 axial; C6 on C5 equatorial; Cl12 on C11 equatorial | 0.000
2: C1-C2-C3-C4 127°; C4-C5-C6-O7 -16°; C5-C6-O8-H22 178°; C2 on C3 axial; C6 on C5 equatorial; Cl12 on C11 equatorial | 0.057
3: C1-C2-C3-C4 174°; C4-C5-C6-O7 -115°; C5-C6-O8-H22 -179° | 0.164
4: C1-C2-C3-C4 -73°; C4-C5-C6-O7 -105°; C5-C6-O8-H22 -178°; C2 on C3 axial; C6 on C5 equatorial; Cl12 on C11 equatorial | 0.167
5: C1-C2-C3-C4 60°; C4-C5-C6-O7 -114°; C5-C6-O8-H22 -179° | 0.171

CC[C@H]1C[C@H](C(N)=O)CC[C@H]1OC

1: C1-C2-C3-C4 -179°; C4-C5-C6-N7 51°; C5-C6-N7-H23 170°; C10-C11-O12-C13 -71°; C2 on C3 equatorial; C6 on C5 axial; O12 on C11 axial | 0.000
2: C1-C2-C3-C4 180°; C4-C5-C6-N7 180°; C5-C6-N7-H23 -13°; C10-C11-O12-C13 -72°; C2 on C3 equatorial; C6 on C5 axial; O12 on C11 axial | 0.010
3: C1-C2-C3-C4 67°; C4-C5-C6-N7 50°; C5-C6-N7-H23 7°; C10-C11-O12-C13 -69°; C2 on C3 equatorial; C6 on C5 axial; O12 on C11 axial | 0.015
4: C1-C2-C3-C4 65°; C4-C5-C6-N7 -180°; C5-C6-N7-H23 -170°; C10-C11-O12-C13 -72°; C2 on C3 equatorial; C6 on C5 axial; O12 on C11 axial | 0.028
5: C1-C2-C3-C4 64°; C4-C5-C6-N7 112°; C5-C6-N7-H23 -1°; C10-C11-O12-C13 -169°; C2 on C3 axial; C6 on C5 equatorial; O12 on C11 equatorial | 0.031